Conformers of CC(=O)C[C@H](CC=O)C(C)=O, computed (gas phase, atoms numbered as in the SMILES, hydrogens last, from a machine-learned potential, ±0.4 kJ/mol)

conformer: shape, relative energy (kJ/mol)
1: C1-C2-C4-C5 172°; C2-C4-C5-C6 -68°; C4-C5-C6-C7 178°; C5-C6-C7-O8 2°; C4-C5-C9-C10 -99°, 0.0
2: C1-C2-C4-C5 -172°; C2-C4-C5-C6 -174°; C4-C5-C6-C7 175°; C5-C6-C7-O8 0°; C4-C5-C9-C10 -120°, 0.0
3: C1-C2-C4-C5 -175°; C2-C4-C5-C6 -176°; C4-C5-C6-C7 68°; C5-C6-C7-O8 -110°; C4-C5-C9-C10 -143°, 4.4
4: C1-C2-C4-C5 -91°; C2-C4-C5-C6 -70°; C4-C5-C6-C7 174°; C5-C6-C7-O8 1°; C4-C5-C9-C10 -96°, 6.0